## Electron affinities of radicals, computed (isolated molecules, 298.15 K, machine-learned potential, ±2 kJ/mol)

| radical | anion | electron affinity (kJ/mol) |
| --- | --- | --- |
| [CH2]S(=O)c1ccc(OC(C)=O)cc1 | [CH2-]S(=O)c1ccc(OC(C)=O)cc1 | 205 |
| N#C[C]1CC1NC(=O)O | N#C[C-]1CC1NC(=O)O | 229 |
| [CH2]C(=O)Oc1ccc(S(C)=O)cc1 | [CH2-]C(=O)Oc1ccc(S(C)=O)cc1 | 239 |
| N#CC1CC1[N]C(=O)O | N#CC1CC1[N-]C(=O)O | 318 |
| N#CC1CC1NC([O])=O | N#CC1CC1NC(=O)[O-] | 377 |